Reaction thermochemistry (computed, gas phase, 298.15 K, ±1 kcal/mol)

| reaction | ΔH (kcal/mol) | Gibbs energy of reaction (kcal/mol) |
| --- | --- | --- |
| C#COC(CC1CC1)C(c1cn[nH]n1)C(CO)OC + hydrogen ([H][H]) ⇌ C#COC(CCCC)C(c1cn[nH]n1)C(CO)OC | -33.8 | -26.2 |
| C#COC(CC1CC1)C(c1cn[nH]n1)C(CO)OC + chlorine (ClCl) ⇌ C#COC(CC1CC1)C(c1n[nH]nc1Cl)C(CO)OC + hydrogen chloride (Cl) | -25.3 | -25.1 |